Calculated positions (Å), a relaxed molecule. Atoms in the order of the SMILES, hydrogens last

CC(=O)/C(C[S@](C)=O)=N/O

atom  x (Å)   y (Å)   z (Å)
C1    1.689   0.820   2.054
C2    1.263   0.722   0.619
O3    1.481   1.605   -0.190
C4    0.530   -0.500  0.171
C5    0.324   -0.677  -1.304
S6    -1.366  -0.481  -1.905
C7    -1.746  1.065   -1.091
O8    -2.142  -1.548  -1.196
N9    0.204   -1.322  1.108
O10   -0.546  -2.407  0.780
H11   2.351   -0.008  2.303
H12   2.192   1.770   2.204
H13   0.825   0.736   2.709
H14   0.585   -1.695  -1.601
H15   0.945   0.040   -1.839
H16   -1.705  0.914   -0.014
H17   -1.022  1.815   -1.408
H18   -2.750  1.344   -1.396
H19   -1.114  -2.195  -0.004

Double bonds: C2=O3, C4=N9, S6=O8